Isomers, calculated (isolated molecules, 298.15 K)

C5H9NO4 (±1.9 kJ/mol)

| isomer | relative enthalpy (kJ/mol) |
| --- | --- |
| C=CCOCOC[N+](=O)[O-] | 456 |
| COC(=O)COCC(N)=O | 45 |
| O=C(O)N1CCO[C@H](O)C1 | 12 |
| CC(=O)OCOCC(N)=O | 10 |
| CC(=O)NCOCC(=O)O | 0 |

C3H4N2O3S (±1.7 kJ/mol)

| isomer | relative enthalpy (kJ/mol) |
| --- | --- |
| O=[N+]([O-])[C@H]1S[C@@H]1/C=N/O | 401 |
| O=C1N[C@H](S)[C@H]1[N+](=O)[O-] | 226 |
| O=C1N[C@H]([N+](=O)[O-])[C@@H]1S | 212 |
| CS(=O)(=O)c1ncno1 | 119 |
| NS(=O)(=O)c1ncco1 | 15 |
| C[S@](=O)N(C#N)C(=O)O | 0 |

C14H19BO3 (±1.2 kJ/mol)

| isomer | relative enthalpy (kJ/mol) |
| --- | --- |
| C=C[C@H](C[C@@H](C=C)c1ccc(OC)cc1)B(O)O | 3 |
| C=C[C@@H](C[C@@H](C=C)B(O)O)c1ccc(OC)cc1 | 0 |

C9H16ClNO (±0.9 kJ/mol)

| isomer | relative enthalpy (kJ/mol) |
| --- | --- |
| CO[C@]1(C)CC[C@@H]2CN[C@H](Cl)[C@H]21 | 58 |
| CO[C@]1(C)CC[C@@H]2CN[C@H](Cl)[C@@H]21 | 22 |
| CO[C@]1(C)CC[C@H]2CN[C@@H](Cl)[C@H]21 | 15 |
| CO[C@]1(C)CC[C@H]2CN[C@H](Cl)[C@H]21 | 0 |

C11H22N2O3S (±1.1 kJ/mol)

| isomer | relative enthalpy (kJ/mol) |
| --- | --- |
| CN[C@H]1NC[C@H](CO)[C@]2(S(C)(=O)=O)CCC[C@@H]12 | 39 |
| CN[C@H]1NC[C@H](CO)[C@@]2(S(C)(=O)=O)CCC[C@H]12 | 31 |
| CN[C@H]1NC[C@@H](CO)[C@]2(S(C)(=O)=O)CCC[C@H]12 | 3 |
| CN[C@H]1NC[C@H](CO)[C@]2(S(C)(=O)=O)CCC[C@H]12 | 0 |

C6H10Cl2 (±0.8 kJ/mol)

| isomer | relative enthalpy (kJ/mol) |
| --- | --- |
| Cl[C@H]1CCC[C@@H](Cl)C1 | 1 |
| Cl[C@H]1CCC[C@H](Cl)C1 | 0 |